Reaction energies, calculated (isolated molecules, 298.15 K, ±0.5 to 1 kcal/mol):

reaction                                                                                         ΔH (kcal/mol)
COC(O)(C=CCO)CC(F)(F)F = O=C(C=CCO)CC(F)(F)F + CO                                                7.9
O=C(C=CC(O)Cl)CC(F)(F)F + Cl = O=C(C=CCO)CC(F)(F)F + ClCl                                        31.8
O=C(C=CCO)C(Cl)C(F)(F)F + Cl = O=C(C=CCO)CC(F)(F)F + ClCl                                        23.1
O=C(CC(Cl)CO)CC(F)(F)F = O=C(C=CCO)CC(F)(F)F + Cl                                                15.8
O=CC=CC(=O)CC(F)(F)F + [H][H] = O=C(C=CCO)CC(F)(F)F                                              -17.7
N#CC(O)(C=CCO)CC(F)(F)F = O=C(C=CCO)CC(F)(F)F + C#N                                              7.9
OCC=CC(O)CC(F)(F)F = O=C(C=CCO)CC(F)(F)F + [H][H]                                                15.0
O=C(CC(F)(F)F)C(Cl)CCO = O=C(C=CCO)CC(F)(F)F + Cl                                                13.3
OCC(Cl)c1ncc(Br)s1 + Cl = OCCc1ncc(Br)s1 + ClCl                                                  28.1
OCCc1nc(Cl)c(Br)s1 + Cl = OCCc1ncc(Br)s1 + ClCl                                                  27.1
O=CCc1ncc(Br)s1 + [H][H] = OCCc1ncc(Br)s1                                                        -20.9
CCc1ncc(Br)s1 + CO = OCCc1ncc(Br)s1 + C                                                          -7.9
OC(Cl)Cc1ncc(Br)s1 + Cl = OCCc1ncc(Br)s1 + ClCl                                                  34.4
CCO + Cc1ncc(Br)s1 = OCCc1ncc(Br)s1 + C                                                          -4.9
C=Cc1ncc(Br)s1 + O = OCCc1ncc(Br)s1                                                              -8.9
OCCc1ncc(Cl)s1 + Br = OCCc1ncc(Br)s1 + Cl                                                        -1.9
O=Cc1nc(C(=O)O)cc(C(F)(F)F)c1Cl + Cl = O=Cc1cc(C(F)(F)F)cc(C(=O)O)n1 + ClCl                      20.5
N#CC(O)c1cc(C(F)(F)F)cc(C(=O)O)n1 = O=Cc1cc(C(F)(F)F)cc(C(=O)O)n1 + C#N                          10.0
O=Cc1cc(C(F)(F)F)ccn1 + O=C=O = O=Cc1cc(C(F)(F)F)cc(C(=O)O)n1                                    5.8
CNC(=O)c1cc(C(F)(F)F)cc(C=O)n1 + O = O=Cc1cc(C(F)(F)F)cc(C(=O)O)n1 + CN                          11.3
O=C(O)c1cc(C(F)(F)F)cc(C=NO)n1 + O = O=Cc1cc(C(F)(F)F)cc(C(=O)O)n1 + NO                          15.0
O=Cc1cc(C(F)(F)F)c([N+](=O)[O-])c(C(=O)O)n1 + O = O=Cc1cc(C(F)(F)F)cc(C(=O)O)n1 + O[N+](=O)[O-]  13.4
COC(=O)c1cc(C(F)(F)F)cc(C=O)n1 + O = O=Cc1cc(C(F)(F)F)cc(C(=O)O)n1 + CO                          3.7
CC(=N)S(C)=O + CCl = CS(=O)C(=N)CCl + C                                                          -0.5
CS(=O)C(N)CCl = CS(=O)C(=N)CCl + [H][H]                                                          23.8
CS(=O)C(=N)C(Cl)Cl + Cl = CS(=O)C(=N)CCl + ClCl                                                  24.4
CS(=O)C(=N)CO + Cl = CS(=O)C(=N)CCl + O                                                          -2.9
N=C(CCl)S(=O)CCl + Cl = CS(=O)C(=N)CCl + ClCl                                                    24.3
CCCl + CS(=O)C=N = CS(=O)C(=N)CCl + C                                                            -5.3
NCOC(=O)c1cccc(C(N)Cl)c1 + Cl = NCOC(=O)c1cccc(CN)c1 + ClCl                                      32.7
NCOC(=O)c1cc(Cl)cc(CN)c1 + Cl = NCOC(=O)c1cccc(CN)c1 + ClCl                                      28.2
CN + Cc1cccc(C(=O)OCN)c1 = NCOC(=O)c1cccc(CN)c1 + C                                              -5.2
NCOC(=O)c1ccc(Cl)c(CN)c1 + Cl = NCOC(=O)c1cccc(CN)c1 + ClCl                                      28.8
NCOC(=O)c1cc(CN)cc([N+](=O)[O-])c1 + O = NCOC(=O)c1cccc(CN)c1 + O[N+](=O)[O-]                    29.1
NCOC(=O)c1ccc([N+](=O)[O-])c(CN)c1 + O = NCOC(=O)c1cccc(CN)c1 + O[N+](=O)[O-]                    26.8
NCc1cccc(C(=O)OC(N)Cl)c1 + Cl = NCOC(=O)c1cccc(CN)c1 + ClCl                                      29.2
NCO + NCc1cccc(C(=O)O)c1 = NCOC(=O)c1cccc(CN)c1 + O                                              -5.1
O=NOC=CCS + O = O=NOCC(O)CS                                                                      -10.1
O=NOCC=CS + O = O=NOCC(O)CS                                                                      -11.4
OCC(O)CS + O=NO = O=NOCC(O)CS + O                                                                -2.6
O=NOCC(O)(Cl)CS + Cl = O=NOCC(O)CS + ClCl                                                        35.6
CC(O)CON=O + CS = O=NOCC(O)CS + C                                                                -2.9
O=NOC(Cl)C(O)CS + Cl = O=NOCC(O)CS + ClCl                                                        31.1
CCON=O + OCCS = O=NOCC(O)CS + C                                                                  -4.9
O=NOCC(=O)CS + [H][H] = O=NOCC(O)CS                                                              -18.5
CC(C)C(Cl)OC(=O)c1cccc(N)c1 + Cl = CC(C)COC(=O)c1cccc(N)c1 + ClCl                                30.9
CC(C)CO + Nc1cccc(C(=O)O)c1 = CC(C)COC(=O)c1cccc(N)c1 + O                                        -4.9
CC + CCCOC(=O)c1cccc(N)c1 = CC(C)COC(=O)c1cccc(N)c1 + C                                          -4.4
CC(C)C + COC(=O)c1cccc(N)c1 = CC(C)COC(=O)c1cccc(N)c1 + C                                        -5.6
CC(CCl)COC(=O)c1cccc(N)c1 + Cl = CC(C)COC(=O)c1cccc(N)c1 + ClCl                                  28.4
CC(C)COC(=O)c1ccc(Cl)c(N)c1 + Cl = CC(C)COC(=O)c1cccc(N)c1 + ClCl                                30.5
CC(C)COC(=O)c1cc(N)cc([N+](=O)[O-])c1 + O = CC(C)COC(=O)c1cccc(N)c1 + O[N+](=O)[O-]              30.4
CC(C)COC(=O)c1cccc(N)c1[N+](=O)[O-] + O = CC(C)COC(=O)c1cccc(N)c1 + O[N+](=O)[O-]                25.6
ONc1ncc(Cl)[nH]1 + Cl = ONc1ncc[nH]1 + ClCl                                                      25.8
O=[N+]([O-])c1c[nH]c(NO)n1 + O = ONc1ncc[nH]1 + O[N+](=O)[O-]                                    28.5
ONc1nc(Cl)c[nH]1 + Cl = ONc1ncc[nH]1 + ClCl                                                      27.7
O=[N+]([O-])c1cnc(NO)[nH]1 + O = ONc1ncc[nH]1 + O[N+](=O)[O-]                                    29.2
C#Cc1ncc([N+](=O)[O-])c(OC)n1 + O = C#Cc1nccc(OC)n1 + O[N+](=O)[O-]                              21.6
C#Cc1nc(OC)cc([N+](=O)[O-])n1 + O = C#Cc1nccc(OC)n1 + O[N+](=O)[O-]                              26.1
C=Cc1nccc(OC)n1 = C#Cc1nccc(OC)n1 + [H][H]                                                       46.6
C#Cc1ncc(Cl)c(OC)n1 + Cl = C#Cc1nccc(OC)n1 + ClCl                                                26.2
C#C + COc1ccnc(C)n1 = C#Cc1nccc(OC)n1 + C                                                        -2.0
C#Cc1nc(Cl)cc(OC)n1 + Cl = C#Cc1nccc(OC)n1 + ClCl                                                30.1
C#Cc1nccc(OCCl)n1 + Cl = C#Cc1nccc(OC)n1 + ClCl                                                  28.4
C=CC=CCOC + CC(F)(F)F = COCC=CC=CC(F)(F)F + C                                                    -1.0
COCC(O)CC=CC(F)(F)F = COCC=CC=CC(F)(F)F + O                                                      8.6
COCC=CC(Br)CC(F)(F)F = COCC=CC=CC(F)(F)F + Br                                                    13.5
C=CC(F)(F)F + CC=CCOC = COCC=CC=CC(F)(F)F + C                                                    -9.4
COCC=CC(Br)C(Br)C(F)(F)F = COCC=CC=CC(F)(F)F + BrBr                                              18.8
COCC1C=CC(C(F)(F)F)CC1 = COCC=CC=CC(F)(F)F + C=C                                                 42.2
COCC1CC=CCC1C=CC(F)(F)F = COCC=CC=CC(F)(F)F + C=CC=C                                             36.6
COCCC(Br)C=CC(F)(F)F = COCC=CC=CC(F)(F)F + Br                                                    13.7
COC1(F)CC(P(C)CCl)Cc2nnsc21 + Cl = COC1(F)CC(P(C)C)Cc2nnsc21 + ClCl                              26.4
CP(C)C1Cc2nnsc2C(F)(OCCl)C1 + Cl = COC1(F)CC(P(C)C)Cc2nnsc21 + ClCl                              29.4
CSc1cccc(C(=O)OCc2ccc(Cl)cc2)c1 + Cl = CSc1cccc(C(=O)OCc2ccccc2)c1 + ClCl                        29.2
CSc1cccc(C(=O)OC(Cl)c2ccccc2)c1 + Cl = CSc1cccc(C(=O)OCc2ccccc2)c1 + ClCl                        29.1
CSc1cccc(C(=O)O)c1 + OCc1ccccc1 = CSc1cccc(C(=O)OCc2ccccc2)c1 + O                                -4.5
CSc1cccc(C(=O)OCc2cccc(Cl)c2)c1 + Cl = CSc1cccc(C(=O)OCc2ccccc2)c1 + ClCl                        29.3
O=C(OCc1ccccc1)c1cccc(SCCl)c1 + Cl = CSc1cccc(C(=O)OCc2ccccc2)c1 + ClCl                          25.9
COC(=O)c1cccc(SC)c1 + Cc1ccccc1 = CSc1cccc(C(=O)OCc2ccccc2)c1 + C                                -4.1
CS(=O)c1cccc(C(=O)OCc2ccccc2)c1 + O = CSc1cccc(C(=O)OCc2ccccc2)c1 + OO                           50.2
CSc1cccc(C)c1 + O=COCc1ccccc1 = CSc1cccc(C(=O)OCc2ccccc2)c1 + C                                  -11.4